Bond lengths and angles, computed (isolated molecules, atoms numbered as in the SMILES, hydrogens last)

**CC(=O)CC(=O)OCN(C)C**

| bond | length (Å) |
| --- | --- |
| C1-C2 | 1.505 |
| C2=O3 | 1.209 |
| C2-C4 | 1.521 |
| C4-C5 | 1.506 |
| C5=O6 | 1.205 |
| C5-O7 | 1.336 |
| O7-C8 | 1.477 |
| C8-N9 | 1.407 |
| N9-C10 | 1.453 |
| N9-C11 | 1.457 |

| angle | value (degrees) |
| --- | --- |
| C1-C2-O3 | 122.5 |
| C1-C2-C4 | 115.6 |
| O3-C2-C4 | 121.9 |
| C2-C4-C5 | 111.4 |
| C4-C5-O6 | 123.8 |
| C4-C5-O7 | 110.7 |
| O6-C5-O7 | 125.5 |
| C5-O7-C8 | 116.9 |
| O7-C8-N9 | 113.9 |
| C8-N9-C10 | 113.7 |
| C8-N9-C11 | 114.7 |
| C10-N9-C11 | 111.9 |

**C=Cc1cc(Sc2nnc([C@@](C)(O)SCSC)s2)cc(C(=O)O)c1**

| bond | length (Å) |
| --- | --- |
| C1=C2 | 1.336 |
| C2-C3 | 1.469 |
| C3:C4 | 1.400 |
| C4:C5 | 1.388 |
| C5-S6 | 1.777 |
| S6-C7 | 1.756 |
| C7:N8 | 1.302 |
| N8:N9 | 1.365 |
| N9:C10 | 1.301 |
| C10-C11 | 1.504 |
| C11-C12 | 1.519 |
| C11-O13 | 1.398 |
| C11-S14 | 1.842 |
| S14-C15 | 1.807 |
| C15-S16 | 1.804 |
| S16-C17 | 1.798 |
| C10:S18 | 1.714 |
| C5:C19 | 1.392 |
| C19:C20 | 1.389 |
| C20-C21 | 1.483 |
| C21=O22 | 1.206 |
| C21-O23 | 1.346 |
| C20:C24 | 1.394 |
| C24:C3 | 1.394 |
| S18:C7 | 1.728 |

| angle | value (degrees) |
| --- | --- |
| C1-C2-C3 | 126.3 |
| C2-C3-C4 | 122.6 |
| C2-C3-C24 | 119.0 |
| C4-C3-C24 | 118.4 |
| C3-C4-C5 | 120.5 |
| C4-C5-S6 | 119.6 |
| C4-C5-C19 | 120.8 |
| S6-C5-C19 | 119.6 |
| C5-S6-C7 | 97.8 |
| S6-C7-N8 | 124.0 |
| S6-C7-S18 | 121.5 |
| N8-C7-S18 | 114.5 |
| C7-N8-N9 | 111.6 |
| N8-N9-C10 | 113.4 |

**Cc1oncc1C[C@@H](N)[C@H]1C[C@@H]2NCS[C@@H]2[C@@H]1C(=O)O**

| bond | length (Å) |
| --- | --- |
| C1-C2 | 1.483 |
| C2:O3 | 1.348 |
| O3:N4 | 1.393 |
| N4:C5 | 1.306 |
| C5:C6 | 1.424 |
| C6-C7 | 1.493 |
| C7-C8 | 1.530 |
| C8-N9 | 1.461 |
| C8-C10 | 1.523 |
| C10-C11 | 1.536 |
| C11-C12 | 1.517 |
| C12-N13 | 1.457 |
| N13-C14 | 1.438 |
| C14-S15 | 1.869 |
| S15-C16 | 1.806 |
| C16-C17 | 1.563 |
| C17-C18 | 1.508 |
| C18=O19 | 1.205 |
| C18-O20 | 1.343 |
| C6:C2 | 1.360 |
| C17-C10 | 1.551 |
| C16-C12 | 1.541 |

| angle | value (degrees) |
| --- | --- |
| C1-C2-O3 | 116.6 |
| C1-C2-C6 | 133.3 |
| O3-C2-C6 | 110.1 |
| C2-O3-N4 | 109.2 |
| O3-N4-C5 | 105.1 |
| N4-C5-C6 | 112.7 |
| C5-C6-C7 | 128.0 |
| C5-C6-C2 | 102.9 |
| C7-C6-C2 | 129.1 |
| C6-C7-C8 | 112.9 |
| C7-C8-N9 | 108.3 |
| C7-C8-C10 | 110.9 |
| N9-C8-C10 | 109.3 |
| C8-C10-C11 | 114.0 |

**C#CCc1ccc(C(=C)C)[nH]1**

| bond | length (Å) |
| --- | --- |
| C1#C2 | 1.205 |
| C2-C3 | 1.463 |
| C3-C4 | 1.499 |
| C4:C5 | 1.375 |
| C5:C6 | 1.419 |
| C6:C7 | 1.382 |
| C7-C8 | 1.456 |
| C8=C9 | 1.341 |
| C8-C10 | 1.501 |
| C7:N11 | 1.374 |
| N11:C4 | 1.365 |

| angle | value (degrees) |
| --- | --- |
| C1-C2-C3 | 177.6 |
| C2-C3-C4 | 112.6 |
| C3-C4-C5 | 130.6 |
| C3-C4-N11 | 121.5 |
| C5-C4-N11 | 107.8 |
| C4-C5-C6 | 107.2 |
| C5-C6-C7 | 107.9 |
| C6-C7-C8 | 129.8 |
| C6-C7-N11 | 106.7 |
| C8-C7-N11 | 123.4 |
| C7-C8-C9 | 123.1 |
| C7-C8-C10 | 115.7 |
| C9-C8-C10 | 121.2 |
| C7-N11-C4 | 110.4 |

**C[C@@H](O)[C@H](O)C(C)(C)C**

| bond | length (Å) |
| --- | --- |
| C1-C2 | 1.516 |
| C2-O3 | 1.432 |
| C2-C4 | 1.531 |
| C4-O5 | 1.417 |
| C4-C6 | 1.543 |
| C6-C7 | 1.529 |
| C6-C8 | 1.527 |
| C6-C9 | 1.528 |

| angle | value (degrees) |
| --- | --- |
| C1-C2-O3 | 110.6 |
| C1-C2-C4 | 111.3 |
| O3-C2-C4 | 106.6 |
| C2-C4-O5 | 108.8 |
| C2-C4-C6 | 116.6 |
| O5-C4-C6 | 111.8 |
| C4-C6-C7 | 107.2 |
| C4-C6-C8 | 112.5 |
| C4-C6-C9 | 109.9 |
| C7-C6-C8 | 109.0 |
| C7-C6-C9 | 108.5 |
| C8-C6-C9 | 109.6 |

**CC(C)CO[SiH2]OC(F)(F)F**

| bond | length (Å) |
| --- | --- |
| C1-C2 | 1.523 |
| C2-C3 | 1.522 |
| C2-C4 | 1.515 |
| C4-O5 | 1.428 |
| O5-Si6 | 1.611 |
| Si6-O7 | 1.671 |
| O7-C8 | 1.327 |
| C8-F9 | 1.335 |
| C8-F10 | 1.345 |
| C8-F11 | 1.324 |

| angle | value (degrees) |
| --- | --- |
| C1-C2-C3 | 111.2 |
| C1-C2-C4 | 109.1 |
| C3-C2-C4 | 111.0 |
| C2-C4-O5 | 110.1 |
| C4-O5-Si6 | 125.5 |
| O5-Si6-O7 | 112.7 |
| Si6-O7-C8 | 126.3 |
| O7-C8-F9 | 112.1 |
| O7-C8-F10 | 112.0 |
| O7-C8-F11 | 110.4 |
| F9-C8-F10 | 106.6 |
| F9-C8-F11 | 107.8 |
| F10-C8-F11 | 107.7 |